Calculated positions (Å), relaxed positions (Å), forces (kcal/mol/Å, ±0.2) and work on the way back, half of force times distance (kcal/mol), a distorted molecule. Atoms in the order of the SMILES, hydrogens last

CC(=O)OC(=O)CCC(=O)c1ccc(N)cc1

{"atoms": ["C", "C", "O", "O", "C", "O", "C", "C", "C", "O", "C", "C", "C", "C", "N", "C", "C", "H", "H", "H", "H", "H", "H", "H", "H", "H", "H", "H", "H", "H"],
 "positions": [[-0.097, -3.632, 2.323], [-1.094, -3.188, 3.35], [-1.554, -3.863, 4.216], [-1.601, -1.892, 3.199], [-0.776, -0.875, 2.835], [0.418, -0.914, 2.948], [-1.557, 0.318, 2.363], [-0.781, 1.077, 1.303], [-0.541, 0.204, 0.085], [-0.892, -0.965, 0.1], [0.123, 0.793, -1.097], [0.562, 2.117, -1.131], [1.18, 2.634, -2.26], [1.37, 1.833, -3.389], [2.031, 2.026, -4.468], [0.932, 0.502, -3.357], [0.319, -0.005, -2.23], [-0.182, -4.709, 2.223], [-0.268, -3.133, 1.372], [0.902, -3.375, 2.665], [-1.734, 0.957, 3.23], [-2.521, -0.014, 1.99], [-1.321, 1.977, 1.004], [0.187, 1.396, 1.693], [0.428, 2.76, -0.273], [1.518, 3.661, -2.27], [2.033, 3.325, -4.604], [1.861, 1.841, -5.362], [1.079, -0.126, -4.226], [-0.022, -1.03, -2.202]],
 "relaxed_positions": [[-0.097, -3.632, 2.323], [-1.094, -3.188, 3.35], [-1.554, -3.863, 4.216], [-1.601, -1.892, 3.199], [-0.776, -0.875, 2.835], [0.418, -0.914, 2.948], [-1.557, 0.318, 2.363], [-0.781, 1.077, 1.303], [-0.541, 0.204, 0.085], [-0.892, -0.965, 0.1], [0.123, 0.793, -1.097], [0.562, 2.117, -1.131], [1.18, 2.634, -2.26], [1.37, 1.833, -3.389], [2.032, 2.325, -4.499], [0.932, 0.502, -3.357], [0.319, -0.005, -2.23], [-0.182, -4.709, 2.223], [-0.268, -3.133, 1.372], [0.902, -3.375, 2.665], [-1.734, 0.957, 3.23], [-2.521, -0.014, 1.99], [-1.321, 1.977, 1.004], [0.187, 1.396, 1.693], [0.428, 2.76, -0.273], [1.518, 3.661, -2.27], [2.033, 3.325, -4.604], [1.861, 1.841, -5.362], [1.079, -0.126, -4.226], [-0.022, -1.03, -2.202]],
 "forces": [[-0.4, 0.4, -0.2], [0.3, 0.1, -0.2], [0.0, -0.2, 0.0], [0.1, 0.1, 0.0], [0.0, -0.3, 0.3], [-0.1, -0.1, -0.2], [0.2, 0.7, 0.0], [-0.1, 0.0, -0.1], [0.9, 0.7, -1.3], [-0.1, -0.1, 0.2], [-0.7, 3.1, 4.2], [-2.0, -5.3, -0.8], [5.9, 8.6, -10.8], [-64.0, -78.9, 73.1], [106.6, 249.9, -11.2], [-25.5, -20.0, 33.1], [0.3, -3.5, -7.1], [0.0, -0.2, 0.0], [0.1, -0.1, 0.2], [0.1, 0.1, 0.1], [0.1, 0.1, 0.2], [-0.3, -0.3, -0.2], [0.0, -0.2, 0.2], [-0.1, 0.0, 0.2], [0.4, 0.4, -0.5], [1.1, 1.2, -0.9], [14.6, -106.4, 9.6], [-38.0, -50.0, -89.7], [1.0, 0.7, 1.0], [-0.4, -0.4, 0.7]],
 "work": [[0.0], [0.0], [0.0], [0.0], [0.0], [0.0], [0.0], [0.0], [0.0], [0.0], [0.0], [0.0], [0.0], [0.0], [37.6], [0.0], [0.0], [0.0], [0.0], [0.0], [0.0], [0.0], [0.0], [0.0], [0.0], [0.0], [0.0], [0.0], [0.0], [0.0]]}

Sum of the work: 37.6 kcal/mol. Energy above the relaxed shape: 48.9 kcal/mol